Calculated conformers of CCN1C[C@H](N(C)C)CC1=O (isolated molecules, atoms numbered as in the SMILES, hydrogens last, machine-learned potential, ±0.1 kcal/mol)

conformer: shape | relative energy (kcal/mol)
- 1: C1-C2-N3-C4 75°; C4-C5-N6-C7 61° | 0.00
- 2: C1-C2-N3-C4 -76°; C4-C5-N6-C7 -178° | 0.20
- 3: C1-C2-N3-C4 76°; C4-C5-N6-C7 -63° | 1.17
- 4: C1-C2-N3-C4 -73°; C4-C5-N6-C7 -63° | 1.25